Conformers (computed, gas phase, atoms numbered as in the SMILES, hydrogens last, machine-learned potential, ±0.004 eV):

C[C@@H]1CNC[C@H]1[C@@](O)(c1ccno1)[Si](C)(C)C

conformer: shape, ΔE (eV)
1: C5-C6-C7-O8 58°; C6-C7-O8-H28 -20°; C6-C7-C9-C10 -124°; C6-C7-Si14-C15 -159°; hydrogen bond O8-H···N4 1.94 Å, 0.000
2: C5-C6-C7-O8 58°; C6-C7-O8-H28 59°; C6-C7-C9-C10 -131°; C6-C7-Si14-C15 -165°, 0.142
3: C5-C6-C7-O8 63°; C6-C7-O8-H28 -176°; C6-C7-C9-C10 -113°; C6-C7-Si14-C15 79°, 0.180
4: C5-C6-C7-O8 -62°; C6-C7-O8-H28 -51°; C6-C7-C9-C10 -109°; C6-C7-Si14-C15 59°, 0.185
5: C5-C6-C7-O8 59°; C6-C7-O8-H28 113°; C6-C7-C9-C10 48°; C6-C7-Si14-C15 -47°, 0.190

C[C@@H]1CNC[C@H]1[C@](O)(c1ccno1)[Si](C)(C)C

1: C5-C6-C7-O8 69°; C6-C7-O8-H28 -59°; C6-C7-C9-C10 133°; C6-C7-Si14-C15 -70°, 0.000
2: C5-C6-C7-O8 -170°; C6-C7-O8-H28 -53°; C6-C7-C9-C10 133°; C6-C7-Si14-C15 -165°, 0.037
3: C5-C6-C7-O8 57°; C6-C7-O8-H28 177°; C6-C7-C9-C10 117°; C6-C7-Si14-C15 -73°, 0.053
4: C5-C6-C7-O8 65°; C6-C7-O8-H28 176°; C6-C7-C9-C10 117°; C6-C7-Si14-C15 51°, 0.056
5: C5-C6-C7-O8 -178°; C6-C7-O8-H28 52°; C6-C7-C9-C10 111°; C6-C7-Si14-C15 180°, 0.077

C[C@@H]1CNC[C@@]2(F)C[C@@H](N)N[C@@H](C)[C@@H]12

1: C8-C9-N10-H27 -173°; C1 on C2 equatorial; F7 on C6 equatorial; C8 on C6 axial; C12 on C14 equatorial; C5 on C6 equatorial; F7 on C6 axial; N10 on C9 equatorial; C13 on C12 equatorial; C2 on C14 axial, 0.000
2: C8-C9-N10-H27 52°; C1 on C2 equatorial; F7 on C6 equatorial; C8 on C6 axial; C12 on C14 equatorial; C5 on C6 equatorial; F7 on C6 axial; N10 on C9 equatorial; C13 on C12 equatorial; C2 on C14 axial, 0.006
3: C8-C9-N10-H27 -50°; C1 on C2 equatorial; F7 on C6 equatorial; C8 on C6 axial; C12 on C14 equatorial; C5 on C6 equatorial; F7 on C6 axial; N10 on C9 equatorial; C13 on C12 equatorial; C2 on C14 axial, 0.139